Geometry (computed, isolated molecules, Å, at the energy minimum):

COC(=O)CO[SiH2]C(N)=O, C4H9NO4Si

19
C4H9NO4Si
C -1.0122 0.2011 -3.2777
O -1.5590 -0.2000 -2.0125
C -0.8489 0.1766 -0.9499
O 0.1676 0.8210 -1.0101
C -1.4947 -0.3398 0.3190
O -0.9264 0.2232 1.4595
Si 0.1994 -0.4841 2.4314
C 1.9959 0.0007 2.0747
N 2.3381 0.7480 1.0072
O 2.7990 -0.4229 2.9020
H -1.6876 -0.1988 -4.0238
H -0.9675 1.2848 -3.3376
H -0.0138 -0.2088 -3.4004
H -1.4109 -1.4320 0.3054
H -2.5556 -0.0942 0.2797
H -0.0850 -0.0662 3.8070
H 0.1017 -1.9481 2.2639
H 1.6479 0.9925 0.3130
H 3.3119 0.9469 0.8492

Rotational constants (GHz): 2.267, 0.587, 0.489

c1ccc2c(c1)CSCO2, C8H8OS

18
C8H8OS
C -1.5355 1.9089 -0.0289
C -0.7610 2.1126 1.1114
C 0.2495 1.2231 1.4280
C 0.4966 0.1164 0.6150
C -0.2589 -0.0994 -0.5410
C -1.2734 0.8164 -0.8378
C -0.0165 -1.2474 -1.4846
S 1.6850 -1.8419 -1.3877
C 1.6429 -1.9394 0.4045
O 1.5271 -0.6813 1.0290
H -2.3261 2.5983 -0.2858
H -0.9435 2.9646 1.7503
H 0.8665 1.3585 2.3044
H -1.8599 0.6592 -1.7344
H -0.1837 -0.9225 -2.5098
H -0.6924 -2.0797 -1.2827
H 2.5771 -2.3699 0.7496
H 0.8060 -2.5762 0.7007

Rotational constants (GHz): 2.616, 0.923, 0.710

NC(=O)NC(=S)Nc1cccs1, C6H7N3OS2

19
C6H7N3OS2
N 3.2065 2.2914 -1.1196
C 2.0879 1.5449 -0.8915
O 1.2456 1.3509 -1.7549
N 2.0234 1.0073 0.3765
C 1.0223 0.2030 0.9294
S 1.1914 -0.2924 2.4981
N 0.0149 -0.0771 0.0991
C -1.1307 -0.8306 0.3445
C -2.0879 -1.0352 -0.6162
C -3.1640 -1.8249 -0.1411
C -2.9955 -2.1969 1.1605
S -1.5332 -1.6002 1.8349
H 3.1902 2.8230 -1.9706
H 3.7209 2.6800 -0.3513
H 2.7794 1.1640 1.0218
H 0.1088 0.3194 -0.8369
H -2.0117 -0.6310 -1.6147
H -4.0177 -2.1012 -0.7395
H -3.6505 -2.7944 1.7717

Rotational constants (GHz): 1.441, 0.434, 0.334

N#C/C=C/CCC(=O)O, C6H7NO2

16
C6H7NO2
N 1.8203 3.5322 1.5241
C 1.6079 2.4260 1.2538
C 1.3469 1.0567 0.9347
C 1.0896 0.6630 -0.3168
C 0.7836 -0.7514 -0.6905
C -0.6975 -0.9359 -1.0103
C -1.5490 -0.8720 0.2294
O -1.1544 -1.0244 1.3556
O -2.8423 -0.6462 -0.0670
H 1.3516 0.3524 1.7549
H 1.0688 1.4052 -1.1068
H 1.0599 -1.4210 0.1220
H 1.3669 -1.0265 -1.5694
H -1.0567 -0.1932 -1.7219
H -0.8743 -1.9132 -1.4633
H -3.3212 -0.6517 0.7715

Rotational constants (GHz): 3.027, 0.811, 0.723

N#C/C=C\CCC(=O)O, C6H7NO2

16
C6H7NO2
N -0.8278 -2.2165 -3.0712
C -1.2050 -1.8784 -2.0291
C -1.6692 -1.4686 -0.7387
C -1.2139 -0.3654 -0.1316
C -0.1821 0.5563 -0.6958
C 1.1294 0.5011 0.0824
C 0.9974 1.0195 1.4875
O 0.0167 1.5369 1.9566
O 2.1350 0.8489 2.1868
H -2.4126 -2.0993 -0.2743
H -1.6074 -0.1202 0.8462
H 0.0158 0.3030 -1.7364
H -0.5673 1.5760 -0.6625
H 1.8926 1.1040 -0.4120
H 1.5233 -0.5146 0.1272
H 1.9750 1.2173 3.0649

Rotational constants (GHz): 4.310, 0.720, 0.671

COC(=O)[C@H](Br)c1nsc(Cl)n1, C5H4BrClN2O2S

16
C5H4BrClN2O2S
C -1.7435 2.0644 -0.1085
O -0.6285 1.2586 0.3004
C 0.3512 1.1734 -0.6078
O 0.3534 1.7226 -1.6703
C 1.4584 0.2981 -0.0330
Br 2.8669 0.0297 -1.3263
C 0.9375 -1.0222 0.4237
N 1.2735 -1.4958 1.6006
S 0.5462 -2.9628 1.7714
C -0.1856 -2.8438 0.2257
Cl -1.1993 -4.0517 -0.4050
N 0.1102 -1.7433 -0.3947
H -2.1908 1.6498 -1.0073
H -1.4167 3.0819 -0.3044
H -2.4405 2.0349 0.7202
H 1.9075 0.8064 0.8153

Rotational constants (GHz): 0.675, 0.352, 0.287